**Proton affinities, computed (gas phase, 298.15 K, from a machine-learned potential, ±2 kJ/mol)**

CNC(=O)CCC#N

ion formed	atom	proton affinity (kJ/mol)
CNC(=[OH+])CCC#N	O	876

C=Cc1ccc2c(CN)c[nH]c2c1

ion formed	atom	proton affinity (kJ/mol)
C=Cc1ccc2c(C[NH3+])c[nH]c2c1	N	945

N#CCNC(=O)NCO

ion formed	atom	proton affinity (kJ/mol)
N#CCNC(=[OH+])NCO	O	868

O=C(O)c1nc2ccccc2[nH]1

ion formed	atom	proton affinity (kJ/mol)
O=C(O)c1[nH]c2ccccc2[nH+]1	N	926
OC(=[OH+])c1nc2ccccc2[nH]1	O	832

BrCOCOCc1ccncc1

ion formed	atom	proton affinity (kJ/mol)
BrCOCOCc1cc[nH+]cc1	N	955
BrC[OH+]COCc1ccncc1	O	789
BrCOC[OH+]Cc1ccncc1	O	782

CN(C)c1cc(C#N)on1

ion formed	atom	proton affinity (kJ/mol)
CN(C)c1cc(C#N)o[nH+]1	N	871
C[NH+](C)c1cc(C#N)on1	N	849
CN(C)c1cc(C#[NH+])on1	N	774